Conformers of CNc1nnnc(SCC[N+](=O)[O-])c1N(C)C (computed, gas phase, atoms numbered as in the SMILES, hydrogens last, ±0.1 kcal/mol)

conformer: shape | relative energy (kcal/mol)
- 1: C1-N2-C3-N4 -9°; N6-C7-S8-C9 -9°; C7-S8-C9-C10 -73°; S8-C9-C10-N11 -59°; C9-C10-N11-O12 -46° | 0.00
- 2: C1-N2-C3-N4 -9°; N6-C7-S8-C9 19°; C7-S8-C9-C10 67°; S8-C9-C10-N11 54°; C9-C10-N11-O12 -120° | 0.26
- 3: C1-N2-C3-N4 -8°; N6-C7-S8-C9 -2°; C7-S8-C9-C10 -75°; S8-C9-C10-N11 -173°; C9-C10-N11-O12 -178° | 1.20
- 4: C1-N2-C3-N4 -7°; N6-C7-S8-C9 -28°; C7-S8-C9-C10 -87°; S8-C9-C10-N11 69°; C9-C10-N11-O12 -94° | 3.05